## Bonds broken and formed (computed, isolated molecules, 298.15 K, bond dissociation enthalpies in kcal/mol, from a machine-learned potential, ±0.5 kcal/mol)

FCCCC1CC1 + ClCl (chlorine) -> Cl (hydrogen chloride) + FCCCC1(Cl)CC1; broken H-C in FCCCC1CC1 106.2, Cl-Cl in ClCl (chlorine) 57.8; formed H-Cl in Cl (hydrogen chloride) 103.0, C-Cl in FCCCC1(Cl)CC1 92.2; ΔH 164.0 - 195.2 = -31.2 kcal/mol